Relaxed molecules: calculated positions (Å); atoms in no particular order

atom x y z
H1 1.730 1.066 -3.568
H2 -3.434 -3.943 1.247
H3 -0.941 -2.790 3.822
C4 -1.036 -2.393 1.771
H5 0.261 -0.989 2.772
C6 0.259 -0.526 0.733
H7 1.961 5.912 -1.282
H8 2.729 3.307 -3.642
C9 -1.369 -3.087 2.868
C10 1.844 3.953 -1.794
H11 -3.108 -4.044 3.617
H12 2.698 5.540 -2.725
C13 0.458 2.302 -0.696
C14 -2.301 -4.265 2.912
C15 0.718 1.360 -1.698
H16 0.931 0.303 0.913
H17 -0.086 -0.385 -2.685
N18 2.451 5.208 -1.808
H19 -0.565 -1.745 -0.859
H20 -2.187 -4.951 0.995
H21 -0.216 2.050 0.111
H22 0.788 4.284 0.045
C23 2.093 3.029 -2.811
N24 -2.903 -4.696 1.662
H25 -1.466 -2.680 0.819
C26 -0.129 -1.262 1.798
H27 -1.769 -5.117 3.342
C28 1.530 1.764 -2.764
C29 -0.103 -0.789 -0.645
C30 0.145 0.012 -1.703
C31 1.012 3.573 -0.740

SMILES: NC/C=C/C=C\C=C/c1ccc(N)cc1


atom x y z
H1 0.169 2.526 -2.185
H2 -2.534 0.614 1.947
H3 1.126 1.581 -3.362
C4 -0.491 -2.144 -0.944
H5 -0.628 -2.164 1.208
C6 -1.728 1.346 1.973
C7 0.358 1.538 -2.598
H8 0.325 -4.019 -0.353
H9 1.520 -2.737 -0.538
O10 -0.052 0.681 -0.456
P11 -0.119 0.512 2.261
H12 -1.807 -1.123 0.374
H13 2.038 1.611 2.066
H14 0.803 -3.485 -1.984
C15 -0.773 -1.463 0.384
C16 0.781 0.594 -1.517
H17 0.876 2.608 2.937
H18 -0.571 1.167 -3.029
H19 1.197 -0.594 0.574
H20 -1.729 1.920 1.047
H21 -1.917 2.015 2.812
C22 1.004 1.951 2.077
H23 0.797 2.510 1.165
C24 0.156 -0.270 0.604
O25 -1.129 -1.852 -1.933
O26 1.719 -0.160 -1.568
C27 0.613 -3.164 -0.965

SMILES: CC(=O)C[C@@H](OC(C)=O)P(C)C